Reaction energies (calculated, isolated molecules, 298.15 K, from a machine-learned potential, ±0.6 kcal/mol)

reaction,type,ΔH (kcal/mol)
O=C(O)CSCBr = CSCBr + O=C=O,loss of carbon dioxide,-8.4
COC(=O)CC(CN)CCO + O = CO + NCC(CCO)CC(=O)O,hydrolysis of the C(=O)-O bond,5.3